Distorted molecules: computed positions (Å), relaxed positions (Å), forces (eV/Å, ±0.009) and work on the way back, half of force times distance (eV); atoms in the order of the SMILES, hydrogens last

**O=S1(=O)CCC=C1Cc1ccccc1**

{"atoms": ["O", "S", "O", "C", "C", "C", "C", "C", "C", "C", "C", "C", "C", "C", "H", "H", "H", "H", "H", "H", "H", "H", "H", "H", "H", "H"],
 "positions": [[-1.72, 0.91, 3.11], [-1.22, -0.41, 2.61], [-1.98, -1.49, 2.66], [0.43, -0.68, 3.42], [1.27, -1.2, 2.3], [0.75, -0.65, 1.07], [-0.51, -0.12, 1.04], [-1.28, 0.27, 0.03], [-0.67, 0.49, -1.48], [-0.48, -0.49, -2.3], [0.26, -0.52, -3.52], [0.82, 0.56, -3.67], [0.86, 1.69, -2.77], [0.21, 1.49, -1.73], [0.65, 0.3, 3.98], [0.17, -1.24, 4.31], [1.4, -2.16, 2.31], [2.39, -0.79, 2.61], [1.43, -0.64, 0.27], [-2.26, -0.21, -0.05], [-1.59, 1.62, 0.3], [-1.15, -1.51, -1.9], [0.24, -1.27, -4.02], [1.42, 0.7, -4.65], [1.34, 2.72, -3.02], [0.13, 2.46, -1.17]],
 "relaxed_positions": [[-1.79, 0.9, 3.14], [-1.23, -0.33, 2.67], [-2.05, -1.51, 2.65], [0.32, -0.68, 3.49], [1.29, -1.1, 2.38], [0.76, -0.54, 1.08], [-0.5, -0.11, 1.08], [-1.35, 0.44, -0.03], [-0.6, 0.52, -1.33], [-0.59, -0.57, -2.2], [0.14, -0.52, -3.39], [0.86, 0.62, -3.72], [0.85, 1.71, -2.85], [0.13, 1.66, -1.67], [0.63, 0.25, 3.96], [0.14, -1.45, 4.24], [1.36, -2.18, 2.31], [2.29, -0.73, 2.58], [1.37, -0.54, 0.19], [-2.23, -0.19, -0.13], [-1.7, 1.43, 0.27], [-1.15, -1.46, -1.94], [0.13, -1.37, -4.05], [1.42, 0.66, -4.64], [1.4, 2.6, -3.11], [0.12, 2.51, -1.0]],
 "forces": [[0.52, -2.85, -1.17], [6.68, 12.79, 2.54], [-6.67, -9.23, 0.13], [-2.42, 1.54, 1.44], [3.32, 5.76, 3.3], [-1.04, 1.22, -0.83], [5.04, -3.71, 4.03], [-4.56, 7.36, -7.23], [0.17, -0.11, 5.47], [-4.03, -8.69, -0.45], [-5.2, 1.33, 9.48], [7.89, 9.84, -5.98], [4.21, 0.69, -7.49], [-3.7, 5.67, 7.28], [0.21, -0.94, -1.82], [0.21, -1.22, -0.19], [0.29, -5.21, -0.09], [-2.36, -0.79, -1.36], [0.25, 0.04, -1.32], [0.21, 0.05, 0.16], [0.5, -3.75, -0.5], [2.05, 2.42, -1.67], [0.03, -8.62, -6.27], [-0.89, -0.12, 1.56], [-0.67, -2.38, 0.29], [-0.04, -1.07, 0.67]],
 "work": [[-0.02], [0.55], [0.33], [0.18], [0.45], [0.06], [0.09], [1.0], [0.41], [0.55], [0.93], [0.6], [0.29], [0.85], [0.04], [0.13], [0.05], [0.11], [0.05], [0.0], [0.34], [0.09], [0.52], [0.01], [0.11], [0.03]]}

Sum of the work: 7.75 eV. Energy above the relaxed shape: 7.73 eV

**C=C(/C=C/CC#N)CC**

{"atoms": ["C", "C", "C", "C", "C", "C", "N", "C", "C", "H", "H", "H", "H", "H", "H", "H", "H", "H", "H", "H"],
 "positions": [[2.06, 0.55, -0.6], [0.63, 0.31, -0.42], [0.17, -0.24, 0.98], [-0.94, -0.5, 1.19], [-1.47, -1.09, 2.43], [-0.38, -1.13, 3.28], [0.39, -1.28, 4.24], [-0.22, 0.34, -1.64], [0.33, 0.93, -2.95], [2.71, 0.45, 0.25], [2.43, 1.05, -1.57], [1.1, -0.38, 1.69], [-1.85, -0.45, 0.33], [-2.33, -0.53, 2.9], [-1.88, -2.19, 2.18], [-1.09, 1.0, -1.31], [-0.68, -0.53, -1.73], [0.55, 2.02, -2.7], [1.02, 0.38, -3.34], [-0.61, 0.96, -3.63]],
 "relaxed_positions": [[2.0, 0.64, -0.59], [0.71, 0.3, -0.45], [0.26, -0.21, 0.85], [-0.99, -0.58, 1.13], [-1.45, -1.11, 2.46], [-0.38, -1.18, 3.46], [0.48, -1.24, 4.23], [-0.3, 0.42, -1.56], [0.24, 0.96, -2.88], [2.69, 0.54, 0.24], [2.4, 1.03, -1.52], [1.02, -0.28, 1.62], [-1.77, -0.52, 0.38], [-2.24, -0.47, 2.87], [-1.88, -2.1, 2.35], [-1.12, 1.06, -1.21], [-0.75, -0.56, -1.72], [0.65, 1.96, -2.76], [1.02, 0.32, -3.28], [-0.56, 1.01, -3.61]],
 "forces": [[-4.08, 0.62, -0.75], [5.54, -0.51, 0.22], [17.67, 4.57, -5.23], [-18.52, -3.64, 0.01], [-2.91, -1.62, -1.48], [5.14, -1.99, 8.66], [-3.66, 1.03, -5.31], [-0.21, 4.6, 2.06], [-6.47, 4.32, 2.58], [0.34, 0.08, 0.09], [-0.59, -1.22, 1.87], [-2.13, 0.41, -1.23], [2.73, 0.24, 2.17], [0.86, -0.4, -0.55], [0.92, 2.2, 0.72], [0.53, -0.34, -0.64], [-1.6, -3.98, -0.78], [0.32, -1.6, -0.83], [4.3, -2.72, -2.36], [1.82, -0.03, 0.75]],
 "work": [[0.15], [0.22], [1.2], [0.61], [-0.04], [0.83], [-0.12], [0.27], [0.45], [0.0], [0.07], [0.15], [0.16], [0.03], [0.16], [-0.05], [0.11], [0.09], [0.01], [0.05]]}

Sum of the work: 4.36 eV. Energy above the relaxed shape: 4.16 eV